Computed electron affinities of radicals (gas phase, 298.15 K, ±2 kJ/mol)

radical,anion,electron affinity (kJ/mol)
O=C[CH]OC(=O)NCO,O=C[CH-]OC(=O)NCO,238
O=CCOC(=O)[N]CO,O=CCOC(=O)[N-]CO,319
[O]CNC(=O)OCC=O,O=CCOC(=O)NC[O-],264
O=C[CH]OC(=O)NCS,O=C[CH-]OC(=O)NCS,211
O=CCOC(=O)[N]CS,O=CCOC(=O)[N-]CS,327
O=CCOC(=O)NC[S],O=CCOC(=O)NC[S-],264
[C]#CCCOC(=O)O,[C-]#CCCOC(=O)O,306
C#CCCOC([O])=O,C#CCCOC(=O)[O-],373
C=CCCOC([O])=O,C=CCCOC(=O)[O-],360